Conformers of CSC[C@@H](O)C[N+](=O)[O-] (calculated, gas phase, atoms numbered as in the SMILES, hydrogens last, from a machine-learned potential, ±0.1 kcal/mol)

conformer,shape,relative energy (kcal/mol)
1,C1-S2-C3-C4 82°; S2-C3-C4-O5 -67°; C3-C4-O5-H16 176°; C3-C4-C6-N7 168°; C4-C6-N7-O8 42°; hydrogen bond O5-H···O8 2.03 Å,0.00
2,C1-S2-C3-C4 73°; S2-C3-C4-O5 56°; C3-C4-O5-H16 -44°; C3-C4-C6-N7 61°; C4-C6-N7-O8 66°,0.12
3,C1-S2-C3-C4 -75°; S2-C3-C4-O5 171°; C3-C4-O5-H16 74°; C3-C4-C6-N7 -55°; C4-C6-N7-O8 -44°; hydrogen bond O5-H···O8 2.05 Å,0.56
4,C1-S2-C3-C4 179°; S2-C3-C4-O5 173°; C3-C4-O5-H16 73°; C3-C4-C6-N7 -55°; C4-C6-N7-O8 141°; hydrogen bond O5-H···O9 2.06 Å,1.27
5,C1-S2-C3-C4 102°; S2-C3-C4-O5 -51°; C3-C4-O5-H16 51°; C3-C4-C6-N7 61°; C4-C6-N7-O8 69°,1.51